Electron affinities of radicals (calculated, gas phase, 298.15 K, from a machine-learned potential, ±0.5 kcal/mol)

{"radical": "CN1CC[N]C1", "anion": "CN1CC[N-]C1", "electron_affinity_kcal_per_mol": 17.2}
{"radical": "C[N]C1(N)CCC1", "anion": "C[N-]C1(N)CCC1", "electron_affinity_kcal_per_mol": 23.5}
{"radical": "CNC1([NH])CCC1", "anion": "CNC1([NH-])CCC1", "electron_affinity_kcal_per_mol": 25.2}
{"radical": "C[N]C1(N)CCC1Cl", "anion": "C[N-]C1(N)CCC1Cl", "electron_affinity_kcal_per_mol": 30.5}
{"radical": "CNC1([NH])CCC1Cl", "anion": "CNC1([NH-])CCC1Cl", "electron_affinity_kcal_per_mol": 34.1}
{"radical": "C[N]C(N)c1ncon1", "anion": "C[N-]C(N)c1ncon1", "electron_affinity_kcal_per_mol": 34.3}
{"radical": "CNC([NH])c1ncon1", "anion": "CNC([NH-])c1ncon1", "electron_affinity_kcal_per_mol": 36.4}
{"radical": "C[N]C(CO)C1CS1", "anion": "C[N-]C(CO)C1CS1", "electron_affinity_kcal_per_mol": 36.5}
{"radical": "CNC(C[O])C1CS1", "anion": "CNC(C[O-])C1CS1", "electron_affinity_kcal_per_mol": 53.2}